Tautomeric equilibria, calculated (isolated molecules, 298.15 K, machine-learned potential, ±0.02 eV)

tautomer A,tautomer B,ΔH (A to B) (eV),ΔG (A to B) (eV),B at equilibrium (%)
CC(O)=CS(=O)(=O)NCC(=O)O,CC(=O)CS(=O)(=O)NCC(=O)O,-0.141,-0.150,>99
C=C(O)CS(=O)(=O)NCC(=O)O,CC(=O)CS(=O)(=O)NCC(=O)O,-0.420,-0.424,>99
CC(=O)CS(=O)(=O)NC=C(O)O,CC(=O)CS(=O)(=O)NCC(=O)O,-0.764,-0.774,>99
C=C(O)CS(=O)(=O)NC=C(O)O,CC(=O)CS(=O)(=O)NCC(=O)O,-1.317,-1.335,>99